Conformers (computed, isolated molecules, atoms numbered as in the SMILES, hydrogens last, machine-learned potential, ±0.1 kcal/mol)

**NNc1cc(S[C@@H]2CS[C@H]3OCC[C@H]32)c(OC(F)(F)F)o1**

conformer  shape                                                                                        ΔE (kcal/mol)
1          H22-N1-N2-C3 84°; N1-N2-C3-C4 -20°; C4-C5-S6-C7 -89°; C5-S6-C7-C8 65°; C5-C15-O16-C17 97°    0.00
2          H22-N1-N2-C3 34°; N1-N2-C3-C4 19°; C4-C5-S6-C7 -81°; C5-S6-C7-C8 -66°; C5-C15-O16-C17 97°    1.01
3          H22-N1-N2-C3 34°; N1-N2-C3-C4 20°; C4-C5-S6-C7 80°; C5-S6-C7-C8 -165°; C5-C15-O16-C17 -96°   2.07
4          H22-N1-N2-C3 86°; N1-N2-C3-C4 126°; C4-C5-S6-C7 89°; C5-S6-C7-C8 -42°; C5-C15-O16-C17 99°    2.55
5          H22-N1-N2-C3 84°; N1-N2-C3-C4 -20°; C4-C5-S6-C7 -136°; C5-S6-C7-C8 177°; C5-C15-O16-C17 95°  2.96

**NNc1cc([N+](=O)[O-])cc2nnc(/N=N/Cc3nnon3)cc12**

conformer  shape                                                                                              ΔE (kcal/mol)
1          H24-N1-N2-C3 39°; N1-N2-C3-C4 14°; C4-C5-N6-O7 -179°; N12-C13-N14-N15 -157°; N14-N15-C16-C17 130°  0.00
2          H24-N1-N2-C3 -80°; N1-N2-C3-C4 15°; C4-C5-N6-O7 180°; N12-C13-N14-N15 152°; N14-N15-C16-C17 -122°  0.26
3          H24-N1-N2-C3 38°; N1-N2-C3-C4 15°; C4-C5-N6-O7 180°; N12-C13-N14-N15 -153°; N14-N15-C16-C17 125°   0.37
4          H24-N1-N2-C3 94°; N1-N2-C3-C4 11°; C4-C5-N6-O7 -180°; N12-C13-N14-N15 160°; N14-N15-C16-C17 -128°  0.60

**NNc1cc2c([nH]1)CCCCN2**

conformer  shape                                ΔE (kcal/mol)
1          H13-N1-N2-C3 157°; N1-N2-C3-C4 148°  0.00
2          H13-N1-N2-C3 35°; N1-N2-C3-C4 13°    0.25
3          H13-N1-N2-C3 -27°; N1-N2-C3-C4 83°   1.18
4          H13-N1-N2-C3 156°; N1-N2-C3-C4 147°  1.87

**NNc1cc2c(c(C(F)(F)F)c1)NCN2**

conformer  shape                                                   ΔE (kcal/mol)
1          H16-N1-N2-C3 32°; N1-N2-C3-C4 -158°; C6-C7-C8-F9 -161°  0.00
2          H16-N1-N2-C3 32°; N1-N2-C3-C4 31°; C6-C7-C8-F9 163°     0.66
3          H16-N1-N2-C3 -151°; N1-N2-C3-C4 30°; C6-C7-C8-F9 76°    1.23
4          H16-N1-N2-C3 151°; N1-N2-C3-C4 162°; C6-C7-C8-F9 44°    1.38
5          H16-N1-N2-C3 90°; N1-N2-C3-C4 -162°; C6-C7-C8-F9 77°    1.64